# Computed bond strengths of O=C(Cc1ccccc1)OCCl (isolated molecules, 298.15 K, machine-learned potential, ±0.02 eV)

bond  radicals formed              bond dissociation enthalpy (eV)
C-H   O=C(Cc1[c]cccc1)OCCl + [H]   4.901
C-H   O=C(Cc1cc[c]cc1)OCCl + [H]   4.900
C-H   O=C(Cc1c[c]ccc1)OCCl + [H]   4.890
C-H   O=C(Cc1ccccc1)O[CH]Cl + [H]  4.273
C-C   [CH2]C(=O)OCCl + [c]1ccccc1  4.255
C-O   O=[C]Cc1ccccc1 + [O]CCl      4.178
C-O   [O]C(=O)Cc1ccccc1 + [CH2]Cl  3.732
C-H   O=C([CH]c1ccccc1)OCCl + [H]  3.636
C-Cl  [CH2]OC(=O)Cc1ccccc1 + [Cl]  3.579
C-C   O=[C]OCCl + [CH2]c1ccccc1    3.537